Acidities of CC#CCC(CN)=NC (computed, isolated molecules, 298.15 K, ±2 kJ/mol)

ion formed	atom	deprotonation enthalpy (kJ/mol)
CC#CCC(C[NH-])=NC	N	1622